Heats of reaction (calculated, isolated molecules, 298.15 K, ±3 kJ/mol):

{"reaction": "OCC1CCC(CO)C1 = O=CC1CCC(CO)C1 + [H][H]", "reaction_enthalpy_kj_per_mol": 60.2, "delta_g_kj_per_mol": 27.8}
{"reaction": "SC1CCC(Cl)C1 = SC1CC=CC1 + Cl", "reaction_enthalpy_kj_per_mol": 58.8, "delta_g_kj_per_mol": 15.0}
{"reaction": "SC1CCC(S)C1 + ClCl = SC1CCC(S)(Cl)C1 + Cl", "reaction_enthalpy_kj_per_mol": -126.8, "delta_g_kj_per_mol": -123.8}
{"reaction": "C#CC1CCCC(N)C1 + ClCl = C#CC1CCC(Cl)C(N)C1 + Cl", "reaction_enthalpy_kj_per_mol": -136.6, "delta_g_kj_per_mol": -133.9}
{"reaction": "C#CC1CCCC(O)C1 + [H][H] = C=CC1CCCC(O)C1", "reaction_enthalpy_kj_per_mol": -168.6, "delta_g_kj_per_mol": -131.8}
{"reaction": "C=CC1CCCC(F)C1 + [H][H] = CCC1CCCC(F)C1", "reaction_enthalpy_kj_per_mol": -125.5, "delta_g_kj_per_mol": -89.1}
{"reaction": "C=CC1CCCC(N)C1 + C = C=C + CC1CCCC(N)C1", "reaction_enthalpy_kj_per_mol": 20.2, "delta_g_kj_per_mol": 17.4}
{"reaction": "C=CC1CCCC(S)C1 + BrBr = SC1CCCC(C(Br)CBr)C1", "reaction_enthalpy_kj_per_mol": -124.7, "delta_g_kj_per_mol": -74.7}
{"reaction": "CC1CCCC(C=O)C1 + ClCl = O=CC1CCCC(CCl)C1 + Cl", "reaction_enthalpy_kj_per_mol": -120.1, "delta_g_kj_per_mol": -118.3}
{"reaction": "CC1CCCC(CN)C1 + ClCl = CC1CCCC(C(N)Cl)C1 + Cl", "reaction_enthalpy_kj_per_mol": -151.8, "delta_g_kj_per_mol": -148.0}
{"reaction": "CC1CCCC(CO)C1 + ClCl = CC1CCCC(Cl)(CO)C1 + Cl", "reaction_enthalpy_kj_per_mol": -148.2, "delta_g_kj_per_mol": -142.8}
{"reaction": "CCC1CCCC(N)C1 + C = CC + CC1CCCC(N)C1", "reaction_enthalpy_kj_per_mol": 8.8, "delta_g_kj_per_mol": 5.7}